**Bond lengths and angles, computed (gas phase, atoms numbered as in the SMILES, hydrogens last)**

OCc1ccc2ccc(-c3ccccc3)nc2c1:

{"bond": "O1-C2", "length_angstrom": 1.421}
{"bond": "C2-C3", "length_angstrom": 1.503}
{"bond": "C3:C4", "length_angstrom": 1.419}
{"bond": "C4:C5", "length_angstrom": 1.368}
{"bond": "C5:C6", "length_angstrom": 1.417}
{"bond": "C6:C7", "length_angstrom": 1.412}
{"bond": "C7:C8", "length_angstrom": 1.366}
{"bond": "C8:C9", "length_angstrom": 1.421}
{"bond": "C9-C10", "length_angstrom": 1.482}
{"bond": "C10:C11", "length_angstrom": 1.396}
{"bond": "C11:C12", "length_angstrom": 1.390}
{"bond": "C12:C13", "length_angstrom": 1.389}
{"bond": "C13:C14", "length_angstrom": 1.392}
{"bond": "C14:C15", "length_angstrom": 1.388}
{"bond": "C9:N16", "length_angstrom": 1.319}
{"bond": "N16:C17", "length_angstrom": 1.360}
{"bond": "C17:C18", "length_angstrom": 1.418}
{"bond": "C18:C3", "length_angstrom": 1.372}
{"bond": "C17:C6", "length_angstrom": 1.414}
{"bond": "C15:C10", "length_angstrom": 1.397}

{"angle": "O1-C2-C3", "value_degrees": 112.5}
{"angle": "C2-C3-C4", "value_degrees": 119.1}
{"angle": "C2-C3-C18", "value_degrees": 121.1}
{"angle": "C4-C3-C18", "value_degrees": 119.8}
{"angle": "C3-C4-C5", "value_degrees": 120.6}
{"angle": "C4-C5-C6", "value_degrees": 120.4}
{"angle": "C5-C6-C7", "value_degrees": 123.3}
{"angle": "C5-C6-C17", "value_degrees": 119.4}
{"angle": "C7-C6-C17", "value_degrees": 117.3}
{"angle": "C6-C7-C8", "value_degrees": 119.4}
{"angle": "C7-C8-C9", "value_degrees": 119.5}
{"angle": "C8-C9-C10", "value_degrees": 120.5}
{"angle": "C8-C9-N16", "value_degrees": 122.4}
{"angle": "C10-C9-N16", "value_degrees": 117.0}

COc1cccc(C#N)c1OC:

{"bond": "C1-O2", "length_angstrom": 1.417}
{"bond": "O2-C3", "length_angstrom": 1.354}
{"bond": "C3:C4", "length_angstrom": 1.390}
{"bond": "C4:C5", "length_angstrom": 1.396}
{"bond": "C5:C6", "length_angstrom": 1.381}
{"bond": "C6:C7", "length_angstrom": 1.400}
{"bond": "C7-C8", "length_angstrom": 1.434}
{"bond": "C8#N9", "length_angstrom": 1.158}
{"bond": "C7:C10", "length_angstrom": 1.392}
{"bond": "C10-O11", "length_angstrom": 1.357}
{"bond": "O11-C12", "length_angstrom": 1.429}
{"bond": "C10:C3", "length_angstrom": 1.406}

{"angle": "C1-O2-C3", "value_degrees": 116.8}
{"angle": "O2-C3-C4", "value_degrees": 124.8}
{"angle": "O2-C3-C10", "value_degrees": 115.6}
{"angle": "C4-C3-C10", "value_degrees": 119.5}
{"angle": "C3-C4-C5", "value_degrees": 120.3}
{"angle": "C4-C5-C6", "value_degrees": 120.7}
{"angle": "C5-C6-C7", "value_degrees": 119.0}
{"angle": "C6-C7-C8", "value_degrees": 120.1}
{"angle": "C6-C7-C10", "value_degrees": 121.1}
{"angle": "C8-C7-C10", "value_degrees": 118.8}
{"angle": "C7-C8-N9", "value_degrees": 177.9}
{"angle": "C7-C10-O11", "value_degrees": 119.4}
{"angle": "C7-C10-C3", "value_degrees": 119.3}
{"angle": "O11-C10-C3", "value_degrees": 121.2}

O=CN1CCC(Cc2ccccc2)CC1:

{"bond": "O1=C2", "length_angstrom": 1.216}
{"bond": "C2-N3", "length_angstrom": 1.353}
{"bond": "N3-C4", "length_angstrom": 1.452}
{"bond": "C4-C5", "length_angstrom": 1.523}
{"bond": "C5-C6", "length_angstrom": 1.532}
{"bond": "C6-C7", "length_angstrom": 1.538}
{"bond": "C7-C8", "length_angstrom": 1.504}
{"bond": "C8:C9", "length_angstrom": 1.396}
{"bond": "C9:C10", "length_angstrom": 1.390}
{"bond": "C10:C11", "length_angstrom": 1.392}
{"bond": "C11:C12", "length_angstrom": 1.390}
{"bond": "C12:C13", "length_angstrom": 1.392}
{"bond": "C6-C14", "length_angstrom": 1.532}
{"bond": "C14-C15", "length_angstrom": 1.525}
{"bond": "C15-N3", "length_angstrom": 1.448}
{"bond": "C13:C8", "length_angstrom": 1.394}

{"angle": "O1-C2-N3", "value_degrees": 125.6}
{"angle": "C2-N3-C4", "value_degrees": 121.1}
{"angle": "C2-N3-C15", "value_degrees": 122.3}
{"angle": "C4-N3-C15", "value_degrees": 116.5}
{"angle": "N3-C4-C5", "value_degrees": 110.2}
{"angle": "C4-C5-C6", "value_degrees": 112.3}
{"angle": "C5-C6-C7", "value_degrees": 112.9}
{"angle": "C5-C6-C14", "value_degrees": 109.6}
{"angle": "C7-C6-C14", "value_degrees": 111.4}
{"angle": "C6-C7-C8", "value_degrees": 112.8}
{"angle": "C7-C8-C9", "value_degrees": 120.4}
{"angle": "C7-C8-C13", "value_degrees": 121.2}
{"angle": "C9-C8-C13", "value_degrees": 118.4}
{"angle": "C8-C9-C10", "value_degrees": 120.9}

CP(C)C1=C[C@@H]2C=CC[C@H]1C2:

{"bond": "C1-P2", "length_angstrom": 1.841}
{"bond": "P2-C3", "length_angstrom": 1.842}
{"bond": "P2-C4", "length_angstrom": 1.811}
{"bond": "C4=C5", "length_angstrom": 1.342}
{"bond": "C5-C6", "length_angstrom": 1.520}
{"bond": "C6-C7", "length_angstrom": 1.514}
{"bond": "C7=C8", "length_angstrom": 1.337}
{"bond": "C8-C9", "length_angstrom": 1.507}
{"bond": "C9-C10", "length_angstrom": 1.541}
{"bond": "C10-C11", "length_angstrom": 1.535}
{"bond": "C10-C4", "length_angstrom": 1.527}
{"bond": "C11-C6", "length_angstrom": 1.536}

{"angle": "C1-P2-C3", "value_degrees": 98.0}
{"angle": "C1-P2-C4", "value_degrees": 101.4}
{"angle": "C3-P2-C4", "value_degrees": 99.4}
{"angle": "P2-C4-C5", "value_degrees": 122.9}
{"angle": "P2-C4-C10", "value_degrees": 128.6}
{"angle": "C5-C4-C10", "value_degrees": 108.5}
{"angle": "C4-C5-C6", "value_degrees": 110.1}
{"angle": "C5-C6-C7", "value_degrees": 107.6}
{"angle": "C5-C6-C11", "value_degrees": 100.2}
{"angle": "C7-C6-C11", "value_degrees": 107.8}
{"angle": "C6-C7-C8", "value_degrees": 119.4}
{"angle": "C7-C8-C9", "value_degrees": 122.6}
{"angle": "C8-C9-C10", "value_degrees": 112.5}
{"angle": "C9-C10-C11", "value_degrees": 108.2}

C=C(C)c1ncccc1C(C)C:

{"bond": "C1=C2", "length_angstrom": 1.336}
{"bond": "C2-C3", "length_angstrom": 1.499}
{"bond": "C2-C4", "length_angstrom": 1.490}
{"bond": "C4:N5", "length_angstrom": 1.344}
{"bond": "N5:C6", "length_angstrom": 1.329}
{"bond": "C6:C7", "length_angstrom": 1.389}
{"bond": "C7:C8", "length_angstrom": 1.384}
{"bond": "C8:C9", "length_angstrom": 1.396}
{"bond": "C9-C10", "length_angstrom": 1.514}
{"bond": "C10-C11", "length_angstrom": 1.529}
{"bond": "C10-C12", "length_angstrom": 1.528}
{"bond": "C9:C4", "length_angstrom": 1.405}

{"angle": "C1-C2-C3", "value_degrees": 122.6}
{"angle": "C1-C2-C4", "value_degrees": 121.1}
{"angle": "C3-C2-C4", "value_degrees": 116.1}
{"angle": "C2-C4-N5", "value_degrees": 113.6}
{"angle": "C2-C4-C9", "value_degrees": 123.7}
{"angle": "N5-C4-C9", "value_degrees": 122.7}
{"angle": "C4-N5-C6", "value_degrees": 118.8}
{"angle": "N5-C6-C7", "value_degrees": 123.1}
{"angle": "C6-C7-C8", "value_degrees": 117.9}
{"angle": "C7-C8-C9", "value_degrees": 120.6}
{"angle": "C8-C9-C10", "value_degrees": 119.3}
{"angle": "C8-C9-C4", "value_degrees": 116.8}
{"angle": "C10-C9-C4", "value_degrees": 123.9}
{"angle": "C9-C10-C11", "value_degrees": 111.1}

O=C(/C=C/Cl)CBr:

{"bond": "O1=C2", "length_angstrom": 1.212}
{"bond": "C2-C3", "length_angstrom": 1.482}
{"bond": "C3=C4", "length_angstrom": 1.333}
{"bond": "C4-Cl5", "length_angstrom": 1.711}
{"bond": "C2-C6", "length_angstrom": 1.512}
{"bond": "C6-Br7", "length_angstrom": 1.942}

{"angle": "O1-C2-C3", "value_degrees": 123.2}
{"angle": "O1-C2-C6", "value_degrees": 120.1}
{"angle": "C3-C2-C6", "value_degrees": 116.7}
{"angle": "C2-C3-C4", "value_degrees": 119.1}
{"angle": "C3-C4-Cl5", "value_degrees": 123.0}
{"angle": "C2-C6-Br7", "value_degrees": 109.5}